# Geometry, computed (isolated molecules, Å, at the energy minimum)

## NC(=O)C/C(=N/O)c1ccc(Cl)cc1, C9H9ClN2O2

23
C9H9ClN2O2
N -0.341 -0.503 3.269
C -1.231 -0.766 2.283
O -1.781 -1.842 2.147
C -1.513 0.420 1.365
C -0.274 0.909 0.655
N 0.348 1.826 1.307
O 1.547 2.233 0.713
C 0.113 0.269 -0.620
C 0.816 0.942 -1.626
C 1.126 0.306 -2.819
C 0.749 -1.017 -3.008
Cl 1.153 -1.813 -4.488
C 0.046 -1.705 -2.030
C -0.281 -1.055 -0.847
H 0.189 0.350 3.253
H -0.041 -1.263 3.852
H -1.897 1.236 1.975
H -2.275 0.111 0.657
H 1.863 2.892 1.336
H 1.113 1.967 -1.483
H 1.660 0.828 -3.599
H -0.248 -2.730 -2.194
H -0.841 -1.598 -0.098

Rotational constants (GHz): 1.087, 0.327, 0.264

## NC(=O)C/C(CC(=O)O)=N/O, C5H8N2O4

19
C5H8N2O4
N 0.466 2.765 -0.635
C 0.750 1.577 -0.076
O 1.133 1.483 1.086
C 0.549 0.357 -0.951
C -0.590 -0.476 -0.421
C -0.499 -1.144 0.923
C 0.830 -1.857 1.134
O 0.950 -3.042 0.989
O 1.866 -1.087 1.485
N -1.612 -0.512 -1.189
O -2.661 -1.259 -0.647
H 0.098 2.831 -1.564
H 0.546 3.593 -0.072
H 0.322 0.631 -1.978
H 1.477 -0.215 -0.931
H -1.288 -1.882 1.009
H -0.633 -0.385 1.696
H 1.609 -0.141 1.495
H -3.312 -1.236 -1.352

Rotational constants (GHz): 1.234, 0.982, 0.604

## NC(=O)C/C(CC(=O)O)=N\O, C5H8N2O4

19
C5H8N2O4
N -2.694 0.090 -0.920
C -1.503 -0.479 -1.236
O -1.112 -0.631 -2.377
C -0.670 -0.903 -0.033
C 0.069 0.294 0.489
C 1.389 0.652 -0.116
C 2.458 -0.357 0.216
O 2.316 -1.329 0.910
O 3.626 -0.034 -0.368
N -0.368 1.095 1.383
O -1.646 0.714 1.842
H -3.212 0.520 -1.665
H -2.864 0.377 0.028
H 0.039 -1.653 -0.369
H -1.300 -1.317 0.750
H 1.300 0.704 -1.204
H 1.714 1.630 0.237
H 4.258 -0.717 -0.112
H -1.801 1.346 2.547

Rotational constants (GHz): 1.633, 0.715, 0.567

## N/C(CCc1ccccc1)=N/O, C9H12N2O

24
C9H12N2O
N -2.067 0.976 -0.447
C -1.903 0.221 0.707
C -0.850 0.672 1.673
C 0.420 -0.189 1.561
C 0.996 -0.145 0.172
C 0.702 -1.145 -0.754
C 1.170 -1.063 -2.062
C 1.939 0.024 -2.462
C 2.242 1.026 -1.545
C 1.772 0.939 -0.240
N -2.676 -0.787 0.874
O -2.446 -1.382 2.144
H -1.190 1.280 -0.843
H -2.642 0.509 -1.132
H -0.613 1.715 1.465
H -1.246 0.603 2.684
H 0.172 -1.213 1.832
H 1.153 0.180 2.279
H 0.093 -1.986 -0.448
H 0.933 -1.848 -2.767
H 2.304 0.088 -3.477
H 2.846 1.870 -1.845
H 2.013 1.720 0.472
H -3.120 -2.063 2.160

Rotational constants (GHz): 1.847, 0.582, 0.559

## N/C(CCc1ccccc1)=N\O, C9H12N2O

24
C9H12N2O
N 0.473 0.824 -1.802
C 1.660 0.471 -1.214
C 1.772 -0.877 -0.572
C 1.191 -0.927 0.851
C -0.284 -0.638 0.906
C -0.762 0.566 1.422
C -2.124 0.852 1.423
C -3.030 -0.066 0.904
C -2.566 -1.274 0.392
C -1.205 -1.556 0.395
N 2.714 1.207 -1.211
O 2.410 2.457 -1.824
H -0.351 0.387 -1.426
H 0.379 1.806 -2.004
H 1.267 -1.612 -1.202
H 2.829 -1.135 -0.534
H 1.382 -1.922 1.259
H 1.729 -0.212 1.473
H -0.059 1.289 1.816
H -2.476 1.792 1.825
H -4.088 0.154 0.904
H -3.264 -1.997 -0.007
H -0.851 -2.499 -0.003
H 3.253 2.909 -1.772

Rotational constants (GHz): 1.823, 0.552, 0.501

## N/C(COc1ccccc1)=N/O, C8H10N2O2

22
C8H10N2O2
N 0.952 -2.209 1.303
C 1.564 -1.580 0.239
C 0.751 -1.508 -1.028
O -0.617 -1.261 -0.751
C -0.950 0.011 -0.368
C -2.309 0.228 -0.141
C -2.751 1.480 0.254
C -1.845 2.525 0.429
C -0.497 2.298 0.201
C -0.034 1.044 -0.197
N 2.772 -1.177 0.369
O 3.257 -0.649 -0.857
H 1.419 -2.066 2.183
H -0.043 -2.060 1.344
H 0.776 -2.478 -1.520
H 1.162 -0.760 -1.701
H -2.997 -0.592 -0.286
H -3.806 1.641 0.425
H -2.189 3.501 0.738
H 0.217 3.099 0.336
H 1.023 0.895 -0.359
H 4.145 -0.383 -0.612

Rotational constants (GHz): 1.849, 0.583, 0.512